Enthalpies of homolysis, calculated (isolated molecules, 298.15 K, from a machine-learned potential, ±2 kJ/mol)

NC(=O)CC=CCC(N)=O:

| bond | radicals formed | enthalpy of homolysis (kJ/mol) |
| --- | --- | --- |
| C-C | N[C]=O + [CH2]C=CCC(N)=O | 314.4 |
| C-H | NC(=O)[CH]C=CCC(N)=O + hydrogen atom ([H]) | 356.2 |
| C-N | amino radical ([NH2]) + NC(=O)CC=CC[C]=O | 420.7 |
| C-C | [CH2]C(N)=O + [CH]=CCC(N)=O | 423.0 |
| C-H | NC(=O)C[C]=CCC(N)=O + hydrogen atom ([H]) | 454.9 |
| N-H | [NH]C(=O)CC=CCC(N)=O + hydrogen atom ([H]) | 478.3 |

NC(=O)CC=CCCO:

| bond | radicals formed | enthalpy of homolysis (kJ/mol) |
| --- | --- | --- |
| C-C | [CH2]C=CCC(N)=O + [CH2]O | 309.6 |
| C-C | N[C]=O + [CH2]C=CCCO | 310.8 |
| C-H | NC(=O)[CH]C=CCCO + hydrogen atom ([H]) | 353.2 |
| C-H | NC(=O)CC=C[CH]CO + hydrogen atom ([H]) | 374.2 |
| C-H | NC(=O)CC=CC[CH]O + hydrogen atom ([H]) | 401.3 |
| C-O | [CH2]CC=CCC(N)=O + hydroxyl radical ([OH]) | 403.5 |
| C-C | [CH2]C(N)=O + [CH]=CCCO | 415.4 |
| C-N | amino radical ([NH2]) + O=[C]CC=CCCO | 417.5 |
| C-C | [CH]=CCC(N)=O + [CH2]CO | 435.2 |
| O-H | NC(=O)CC=CCC[O] + hydrogen atom ([H]) | 443.2 |
| C-H | NC(=O)CC=[C]CCO + hydrogen atom ([H]) | 453.6 |
| C-H | NC(=O)C[C]=CCCO + hydrogen atom ([H]) | 456.3 |
| N-H | [NH]C(=O)CC=CCCO + hydrogen atom ([H]) | 471.2 |

NC(=O)CC=CC[N+](=O)[O-]:

| bond | radicals formed | enthalpy of homolysis (kJ/mol) |
| --- | --- | --- |
| C-N | [CH2]C=CCC(N)=O + O=[N+][O-] | 197.4 |
| C-C | N[C]=O + [CH2]C=CC[N+](=O)[O-] | 309.6 |
| C-H | NC(=O)[CH]C=CC[N+](=O)[O-] + hydrogen atom ([H]) | 351.3 |
| C-H | NC(=O)CC=C[CH][N+](=O)[O-] + hydrogen atom ([H]) | 356.3 |
| C-C | [CH2]C(N)=O + [CH]=CC[N+](=O)[O-] | 418.5 |
| C-N | amino radical ([NH2]) + O=[C]CC=CC[N+](=O)[O-] | 421.2 |
| C-C | [CH]=CCC(N)=O + [CH2][N+](=O)[O-] | 430.2 |
| C-H | NC(=O)C[C]=CC[N+](=O)[O-] + hydrogen atom ([H]) | 455.4 |
| C-H | NC(=O)CC=[C]C[N+](=O)[O-] + hydrogen atom ([H]) | 464.6 |
| N-H | [NH]C(=O)CC=CC[N+](=O)[O-] + hydrogen atom ([H]) | 477.3 |